**Tautomers (calculated, gas phase, 298.15 K, ±2 kJ/mol)**

| tautomer A | tautomer B | ΔH (A to B) (kJ/mol) | ΔG (A to B) (kJ/mol) | B at equilibrium (%) |
| --- | --- | --- | --- | --- |
| O=CC(O)=C(O)O | O=C(O)C(=O)CO | -40.3 | -41.8 | >99 |
| O=C(O)C(O)=CO | O=C(O)C(=O)CO | 1.5 | -0.7 | 57 |
| O=CC(O)C(=O)O | O=C(O)C(=O)CO | 6.2 | 3.5 | 20 |
| O=CC(=O)C(O)O | O=C(O)C(=O)CO | -79.3 | -77.0 | >99 |
| C=C(O)OCNC(=O)c1cccc(Cl)c1 | CC(=O)OCNC(=O)c1cccc(Cl)c1 | -110.2 | -115.2 | >99 |
| CC(=O)OCN=C(O)c1cccc(Cl)c1 | CC(=O)OCNC(=O)c1cccc(Cl)c1 | -49.2 | -52.3 | >99 |
| C=C(O)OCN=C(O)c1cccc(Cl)c1 | CC(=O)OCNC(=O)c1cccc(Cl)c1 | -169.2 | -171.2 | >99 |
| C=C(O)c1ccc(C(=O)OC)o1 | COC(=O)c1ccc(C(C)=O)o1 | -47.3 | -49.9 | >99 |
| O=S(=O)(c1cc[nH]n1)C1CCCOC1 | O=S(=O)(c1ccn[nH]1)C1CCCOC1 | -0.5 | 0.3 | 47 |
| N=C(O)C1CCC(=CO)CC1 | NC(=O)C1CCC(C=O)CC1 | -82.9 | -85.2 | >99 |
| NC(O)=C1CCC(=CO)CC1 | NC(=O)C1CCC(C=O)CC1 | -132.4 | -135.2 | >99 |
| N=C(O)C1CCC(C=O)CC1 | NC(=O)C1CCC(C=O)CC1 | -51.7 | -53.3 | >99 |
| NC(O)=C1CCC(C=O)CC1 | NC(=O)C1CCC(C=O)CC1 | -100.2 | -102.5 | >99 |
| N=C(O)c1cccc(CO)c1 | NC(=O)c1cccc(CO)c1 | -47.9 | -49.5 | >99 |
| CCc1nc(C(=N)O)c[nH]1 | CCc1nc(C(N)=O)c[nH]1 | -53.3 | -56.1 | >99 |
| CC=c1ncc(=C(N)O)[nH]1 | CCc1nc(C(N)=O)c[nH]1 | -191.2 | -190.7 | >99 |
| CCc1ncc(C(N)=O)[nH]1 | CCc1nc(C(N)=O)c[nH]1 | -4.9 | -4.0 | 83 |
| CCC1=NC(=C(N)O)C=N1 | CCc1nc(C(N)=O)c[nH]1 | -86.3 | -86.6 | >99 |
| COC(O)=C1CCCCC1=C(O)OC | COC(=O)C1CCCCC1C(=O)OC | -210.5 | -209.1 | >99 |
| COC(=O)C1CCCCC1=C(O)OC | COC(=O)C1CCCCC1C(=O)OC | -119.6 | -119.3 | >99 |
| C=CC=C(C(O)=C(C)C)N(C)C | C=CC=C(C(=O)C(C)C)N(C)C | -23.9 | -23.5 | >99 |
| C#CCNC(O)C(=N)Cl | C#CCNC(=O)C(N)Cl | -88.0 | -90.4 | >99 |
| C#CCN=C(O)C(N)Cl | C#CCNC(=O)C(N)Cl | -56.9 | -60.0 | >99 |
| C#CCNC(O)=C(N)Cl | C#CCNC(=O)C(N)Cl | -113.7 | -114.7 | >99 |
| C=C(O)c1cc2ccc(SC)cc2o1 | CSc1ccc2cc(C(C)=O)oc2c1 | -50.8 | -51.8 | >99 |
| CP(C)c1nc[nH]n1 | CP(C)c1ncn[nH]1 | -8.0 | -7.7 | 96 |
| CP(C)c1nnc[nH]1 | CP(C)c1ncn[nH]1 | -23.9 | -23.6 | >99 |